**Calculated vibrations (gas phase, harmonic)**

OB(O)[C@H]1CCC[C@H]1OCC1CCCCCC1, C13H25BO3:

Harmonic vibrations (cm^-1): 20, 28, 42, 47, 69, 90, 123, 135, 141, 190, 202, 228, 262, 271, 295, 331, 336, 356, 427, 432, 448, 515, 524, 558, 572, 643, 658, 717, 740, 763, 774, 794, 838, 849, 854, 868, 881, 908, 930, 940, 954, 957, 982, 998, 1011, 1025, 1039, 1045, 1055, 1060, 1076, 1101, 1117, 1124, 1138, 1152, 1164, 1179, 1209, 1219, 1222, 1235, 1251, 1260, 1272, 1281, 1294, 1304, 1316, 1316, 1323, 1335, 1338, 1354, 1361, 1370, 1372, 1391, 1396, 1402, 1405, 1406, 1413, 1435, 1462, 1484, 1486, 1490, 1492, 1495, 1496, 1510, 1514, 1518, 1522, 2976, 2998, 3004, 3009, 3018, 3022, 3024, 3024, 3028, 3033, 3037, 3053, 3056, 3058, 3060, 3069, 3071, 3075, 3082, 3091, 3095, 3106, 3122, 3701, 3905
Zero-point energy: 997 kJ/mol
Entropy at 298.15 K (vibrations below 60 cm^-1 counted as 60): 564.2 J/(mol K)
Rotational constants (GHz): 0.820, 0.224, 0.193

OB(O)[C@H]1CCC[C@H]2CCC[C@H]21, C9H17BO2:

Harmonic vibrations (cm^-1): 31, 89, 97, 132, 176, 209, 283, 305, 328, 383, 428, 463, 480, 509, 555, 585, 602, 662, 682, 789, 801, 818, 836, 895, 906, 910, 926, 951, 977, 1016, 1021, 1027, 1047, 1060, 1065, 1076, 1114, 1139, 1153, 1185, 1215, 1228, 1238, 1267, 1284, 1296, 1302, 1325, 1328, 1339, 1347, 1352, 1368, 1379, 1385, 1404, 1408, 1433, 1490, 1493, 1495, 1498, 1510, 1524, 2968, 2985, 3000, 3015, 3019, 3031, 3045, 3047, 3051, 3065, 3069, 3076, 3085, 3094, 3114, 3890, 3896
Zero-point energy: 682 kJ/mol
Entropy at 298.15 K (vibrations below 60 cm^-1 counted as 60): 435.7 J/(mol K)
Rotational constants (GHz): 1.401, 0.728, 0.562